# Bond dissociation enthalpy by substituent (calculated, isolated molecules, 298.15 K, ±0.6 kcal/mol)

substituent,molecule,product,bond dissociation enthalpy (kcal/mol)
4-(trifluoromethyl)phenyl,OC(S)c1ccc(C(F)(F)F)cc1,O[CH]c1ccc(C(F)(F)F)cc1 + [SH],59.6
methoxymethyl,COCC(O)S,COC[CH]O + [SH],71.3
H,OCS,[CH2]O + [SH],72.8
dihydroxyboryl,OB(O)C(O)S,O[CH]B(O)O + [SH],63.1
acetyl,CC(=O)C(O)S,CC(=O)[CH]O + [SH],56.6
4-methoxyphenyl,COc1ccc(C(O)S)cc1,COc1ccc([CH]O)cc1 + [SH],61.1
isopropenyl,C=C(C)C(O)S,C=C(C)[CH]O + [SH],58.8
cyanomethyl,N#CCC(O)S,N#CC[CH]O + [SH],72.6

substituent,molecule,product,bond dissociation enthalpy (kcal/mol)
carbamoyl,NC(=O)c1ccc(OP(=O)(O)O)cc1,NC(=O)c1[c]cc(OP(=O)(O)O)cc1 + [H],110.9
phenyl,O=P(O)(O)Oc1ccc(-c2ccccc2)cc1,O=P(O)(O)Oc1c[c]c(-c2ccccc2)cc1 + [H],112.8
H,O=P(O)(O)Oc1ccccc1,O=P(O)(O)Oc1c[c]ccc1 + [H],112.9
tert-butyl,CC(C)(C)c1ccc(OP(=O)(O)O)cc1,CC(C)(C)c1[c]cc(OP(=O)(O)O)cc1 + [H],111.5
methoxy,COc1ccc(OP(=O)(O)O)cc1,COc1[c]cc(OP(=O)(O)O)cc1 + [H],113.0
trifluoromethyl,O=P(O)(O)Oc1ccc(C(F)(F)F)cc1,O=P(O)(O)Oc1c[c]c(C(F)(F)F)cc1 + [H],114.4
chloro,O=P(O)(O)Oc1ccc(Cl)cc1,O=P(O)(O)Oc1c[c]c(Cl)cc1 + [H],114.7
formyl,O=Cc1ccc(OP(=O)(O)O)cc1,O=Cc1[c]cc(OP(=O)(O)O)cc1 + [H],113.5

substituent,molecule,product,bond dissociation enthalpy (kcal/mol)
difluoromethyl,FC(F)CBr,[CH2]C(F)F + [Br],70.1
acetyl,CC(=O)CBr,[CH2]C(C)=O + [Br],62.5
phenoxy,BrCOc1ccccc1,[Br] + [CH2]Oc1ccccc1,68.4
hydroxy,OCBr,[CH2]O + [Br],68.7
2-furyl,BrCc1ccco1,[Br] + [CH2]c1ccco1,54.5
propargyl,C#CCCBr,C#CC[CH2] + [Br],71.3
hydroxymethyl,OCCBr,[CH2]CO + [Br],72.4
2-hydroxyethyl,OCCCBr,[CH2]CCO + [Br],72.1